## Bond lengths and angles, calculated (isolated molecules, atoms numbered as in the SMILES, hydrogens last)

### C[C@@H]([C@H]1CO[C@@H]2CCS[C@@H]2C1)N1CCC[C@H]2CCCC[C@@H]2C1

bond: length (Å)
C1-C2: 1.532
C2-C3: 1.531
C3-C4: 1.520
C4-O5: 1.418
O5-C6: 1.413
C6-C7: 1.514
C7-C8: 1.525
C8-S9: 1.823
S9-C10: 1.831
C10-C11: 1.526
C2-N12: 1.468
N12-C13: 1.459
C13-C14: 1.518
C14-C15: 1.520
C15-C16: 1.536
C16-C17: 1.537
C17-C18: 1.520
C18-C19: 1.520
C19-C20: 1.518
C20-C21: 1.535
C21-C22: 1.544
C11-C3: 1.524
C22-N12: 1.449
C10-C6: 1.529
C21-C16: 1.539

angle: value (degrees)
C1-C2-C3: 112.5
C1-C2-N12: 113.9
C3-C2-N12: 109.8
C2-C3-C4: 110.8
C2-C3-C11: 112.7
C4-C3-C11: 108.0
C3-C4-O5: 111.4
C4-O5-C6: 113.0
O5-C6-C7: 106.5
O5-C6-C10: 112.4
C7-C6-C10: 106.3
C6-C7-C8: 105.8
C7-C8-S9: 105.6
C8-S9-C10: 94.2

### C[C@@H]([C@@H]1CO[C@H]2NCO[C@H]12)[C@]1(C(N)=O)CCC[C@]2(O)CNC[C@@H]2O1

bond: length (Å)
C1-C2: 1.527
C2-C3: 1.544
C3-C4: 1.568
C4-O5: 1.462
O5-C6: 1.393
C6-N7: 1.450
N7-C8: 1.464
C8-O9: 1.477
O9-C10: 1.412
C2-C11: 1.560
C11-C12: 1.538
C12-N13: 1.348
C12=O14: 1.220
C11-C15: 1.526
C15-C16: 1.528
C16-C17: 1.531
C17-C18: 1.517
C18-O19: 1.435
C18-C20: 1.529
C20-N21: 1.467
N21-C22: 1.465
C22-C23: 1.545
C23-O24: 1.422
C10-C3: 1.522
O24-C11: 1.435
C10-C6: 1.499
C23-C18: 1.561

angle: value (degrees)
C1-C2-C3: 114.2
C1-C2-C11: 110.1
C3-C2-C11: 112.8
C2-C3-C4: 117.5
C2-C3-C10: 113.0
C4-C3-C10: 95.5
C3-C4-O5: 109.4
C4-O5-C6: 103.7
O5-C6-N7: 121.9
O5-C6-C10: 104.9
N7-C6-C10: 102.9
C6-N7-C8: 98.4
N7-C8-O9: 109.6
C8-O9-C10: 103.8

### C[C@@H]([C@H]1CO[C@@H]2NCO[C@@H]12)[C@@]1(C(N)=O)CCC[C@]2(O)CNC[C@H]2O1

bond: length (Å)
C1-C2: 1.534
C2-C3: 1.540
C3-C4: 1.575
C4-O5: 1.463
O5-C6: 1.391
C6-N7: 1.450
N7-C8: 1.465
C8-O9: 1.475
O9-C10: 1.409
C2-C11: 1.558
C11-C12: 1.546
C12-N13: 1.355
C12=O14: 1.218
C11-C15: 1.533
C15-C16: 1.534
C16-C17: 1.529
C17-C18: 1.523
C18-O19: 1.426
C18-C20: 1.527
C20-N21: 1.462
N21-C22: 1.469
C22-C23: 1.544
C23-O24: 1.424
C10-C3: 1.525
O24-C11: 1.440
C10-C6: 1.497
C23-C18: 1.541

angle: value (degrees)
C1-C2-C3: 106.6
C1-C2-C11: 110.8
C3-C2-C11: 116.8
C2-C3-C4: 121.3
C2-C3-C10: 112.2
C4-C3-C10: 95.7
C3-C4-O5: 109.5
C4-O5-C6: 103.7
O5-C6-N7: 121.5
O5-C6-C10: 104.5
N7-C6-C10: 102.7
C6-N7-C8: 98.6
N7-C8-O9: 109.7
C8-O9-C10: 103.7

### C[C@@H]([C@@H]1CSC[C@@H]1NCc1ccccn1)[C@@H]1C[C@@H]1C(F)F

bond: length (Å)
C1-C2: 1.528
C2-C3: 1.533
C3-C4: 1.530
C4-S5: 1.815
S5-C6: 1.824
C6-C7: 1.541
C7-N8: 1.461
N8-C9: 1.457
C9-C10: 1.506
C10:C11: 1.393
C11:C12: 1.387
C12:C13: 1.389
C13:C14: 1.388
C14:N15: 1.335
C2-C16: 1.514
C16-C17: 1.500
C17-C18: 1.505
C18-C19: 1.485
C19-F20: 1.363
C19-F21: 1.366
C7-C3: 1.540
N15:C10: 1.336
C18-C16: 1.508

angle: value (degrees)
C1-C2-C3: 111.9
C1-C2-C16: 108.7
C3-C2-C16: 110.5
C2-C3-C4: 113.7
C2-C3-C7: 114.2
C4-C3-C7: 107.7
C3-C4-S5: 106.6
C4-S5-C6: 94.3
S5-C6-C7: 108.4
C6-C7-N8: 115.1
C6-C7-C3: 106.6
N8-C7-C3: 113.7
C7-N8-C9: 117.4
N8-C9-C10: 109.9

### C[C@@H]([C@H]1CSC[C@H]1NCc1ccccn1)[C@@H]1C[C@H]1C(F)F

bond: length (Å)
C1-C2: 1.527
C2-C3: 1.533
C3-C4: 1.528
C4-S5: 1.817
S5-C6: 1.823
C6-C7: 1.525
C7-N8: 1.460
N8-C9: 1.456
C9-C10: 1.513
C10:C11: 1.392
C11:C12: 1.389
C12:C13: 1.388
C13:C14: 1.390
C14:N15: 1.334
C2-C16: 1.511
C16-C17: 1.501
C17-C18: 1.502
C18-C19: 1.489
C19-F20: 1.362
C19-F21: 1.363
C7-C3: 1.533
N15:C10: 1.339
C18-C16: 1.501

angle: value (degrees)
C1-C2-C3: 111.6
C1-C2-C16: 110.2
C3-C2-C16: 110.3
C2-C3-C4: 113.5
C2-C3-C7: 115.6
C4-C3-C7: 105.6
C3-C4-S5: 106.1
C4-S5-C6: 93.6
S5-C6-C7: 107.1
C6-C7-N8: 111.3
C6-C7-C3: 104.8
N8-C7-C3: 109.7
C7-N8-C9: 114.5
N8-C9-C10: 114.3

### C[C@@H]([C@@H]1CSC[C@@H]1/C=N/O)[C@H]1CSCS1

bond: length (Å)
C1-C2: 1.527
C2-C3: 1.534
C3-C4: 1.531
C4-S5: 1.822
S5-C6: 1.822
C6-C7: 1.528
C7-C8: 1.495
C8=N9: 1.273
N9-O10: 1.401
C2-C11: 1.535
C11-C12: 1.522
C12-S13: 1.817
S13-C14: 1.825
C14-S15: 1.795
C7-C3: 1.541
S15-C11: 1.817

angle: value (degrees)
C1-C2-C3: 110.5
C1-C2-C11: 113.4
C3-C2-C11: 110.9
C2-C3-C4: 112.1
C2-C3-C7: 115.2
C4-C3-C7: 105.9
C3-C4-S5: 107.0
C4-S5-C6: 93.8
S5-C6-C7: 106.2
C6-C7-C8: 110.9
C6-C7-C3: 105.0
C8-C7-C3: 111.8
C7-C8-N9: 119.1
C8-N9-O10: 110.8